Bond lengths and angles (calculated, gas phase, atoms numbered as in the SMILES, hydrogens last)

COc1cnc(C)nc1C(=O)O[C@@H]1CCCC[C@H]2CSCC[C@@H]2N1:

bond	length (Å)
C1-O2	1.420
O2-C3	1.355
C3:C4	1.385
C4:N5	1.339
N5:C6	1.330
C6-C7	1.495
C6:N8	1.345
N8:C9	1.321
C9-C10	1.502
C10=O11	1.201
C10-O12	1.338
O12-C13	1.448
C13-C14	1.520
C14-C15	1.524
C15-C16	1.526
C16-C17	1.534
C17-C18	1.543
C18-C19	1.530
C19-S20	1.802
S20-C21	1.802
C21-C22	1.517
C22-C23	1.526
C23-N24	1.461
C9:C3	1.398
N24-C13	1.446
C23-C18	1.540
C1-H25	1.091
C1-H26	1.084
C1-H27	1.091
C4-H28	1.081
C7-H29	1.089
C7-H30	1.085
C7-H31	1.089
C13-H32	1.089
C14-H33	1.092
C14-H34	1.092
C15-H35	1.092
C15-H36	1.090
C16-H37	1.093
C16-H38	1.094
C17-H39	1.093
C17-H40	1.091
C18-H41	1.094
C19-H42	1.094
C19-H43	1.090
C21-H44	1.092
C21-H45	1.089
C22-H46	1.092
C22-H47	1.095
C23-H48	1.102
N24-H49	1.011

angle	value (degrees)
C1-O2-C3	116.3
O2-C3-C4	126.7
O2-C3-C9	117.2
C4-C3-C9	116.1
C3-C4-N5	121.7
C4-N5-C6	117.6
N5-C6-C7	118.3
N5-C6-N8	125.0
C7-C6-N8	116.7
C6-N8-C9	116.9
N8-C9-C10	118.5
N8-C9-C3	122.7
C10-C9-C3	118.8
C9-C10-O11	123.9

COc1cnc(C)nc1C(=O)O[C@@H]1CCCC[C@H]2CSCC[C@H]2N1:

bond	length (Å)
C1-O2	1.425
O2-C3	1.350
C3:C4	1.401
C4:N5	1.320
N5:C6	1.346
C6-C7	1.496
C6:N8	1.325
N8:C9	1.344
C9-C10	1.500
C10=O11	1.210
C10-O12	1.325
O12-C13	1.486
C13-C14	1.514
C14-C15	1.526
C15-C16	1.533
C16-C17	1.539
C17-C18	1.537
C18-C19	1.526
C19-S20	1.808
S20-C21	1.805
C21-C22	1.522
C22-C23	1.530
C23-N24	1.471
C9:C3	1.392
N24-C13	1.413
C23-C18	1.536
C1-H25	1.092
C1-H26	1.085
C1-H27	1.086
C4-H28	1.083
C7-H29	1.085
C7-H30	1.090
C7-H31	1.088
C13-H32	1.089
C14-H33	1.090
C14-H34	1.090
C15-H35	1.093
C15-H36	1.093
C16-H37	1.087
C16-H38	1.091
C17-H39	1.092
C17-H40	1.094
C18-H41	1.095
C19-H42	1.090
C19-H43	1.090
C21-H44	1.089
C21-H45	1.093
C22-H46	1.091
C22-H47	1.093
C23-H48	1.091
N24-H49	1.009

angle	value (degrees)
C1-O2-C3	119.3
O2-C3-C4	115.5
O2-C3-C9	128.8
C4-C3-C9	115.7
C3-C4-N5	123.4
C4-N5-C6	116.5
N5-C6-C7	116.9
N5-C6-N8	124.9
C7-C6-N8	118.2
C6-N8-C9	118.4
N8-C9-C10	114.8
N8-C9-C3	121.1
C10-C9-C3	124.0
C9-C10-O11	122.8

N[C@@H]1CCSC[C@@H](N)[C@@H]1NC(=O)NC1CC1:

bond	length (Å)
N1-C2	1.461
C2-C3	1.532
C3-C4	1.522
C4-S5	1.811
S5-C6	1.810
C6-C7	1.528
C7-N8	1.468
C7-C9	1.536
C9-N10	1.463
N10-C11	1.363
C11=O12	1.226
C11-N13	1.379
N13-C14	1.427
C14-C15	1.498
C15-C16	1.501
C9-C2	1.544
C16-C14	1.506
N1-H17	1.013
N1-H18	1.015
C2-H19	1.097
C3-H20	1.092
C3-H21	1.095
C4-H22	1.089
C4-H23	1.090
C6-H24	1.091
C6-H25	1.087
C7-H26	1.092
N8-H27	1.016
N8-H28	1.012
C9-H29	1.092
N10-H30	1.005
N13-H31	1.006
C14-H32	1.085
C15-H33	1.079
C15-H34	1.078
C16-H35	1.079
C16-H36	1.079

angle	value (degrees)
N1-C2-C3	109.9
N1-C2-C9	112.8
C3-C2-C9	111.7
C2-C3-C4	116.9
C3-C4-S5	116.2
C4-S5-C6	98.6
S5-C6-C7	114.6
C6-C7-N8	113.1
C6-C7-C9	114.3
N8-C7-C9	105.8
C7-C9-N10	110.0
C7-C9-C2	118.0
N10-C9-C2	112.3
C9-N10-C11	122.2

N[C@@H]1CCSC[C@H](N)[C@@H]1NC(=O)NC1CC1:

bond	length (Å)
N1-C2	1.461
C2-C3	1.530
C3-C4	1.529
C4-S5	1.811
S5-C6	1.803
C6-C7	1.527
C7-N8	1.467
C7-C9	1.534
C9-N10	1.459
N10-C11	1.365
C11=O12	1.223
C11-N13	1.380
N13-C14	1.426
C14-C15	1.506
C15-C16	1.502
C9-C2	1.541
C16-C14	1.496
N1-H17	1.012
N1-H18	1.015
C2-H19	1.092
C3-H20	1.092
C3-H21	1.092
C4-H22	1.089
C4-H23	1.089
C6-H24	1.092
C6-H25	1.091
C7-H26	1.095
N8-H27	1.012
N8-H28	1.013
C9-H29	1.096
N10-H30	1.011
N13-H31	1.006
C14-H32	1.084
C15-H33	1.079
C15-H34	1.079
C16-H35	1.079
C16-H36	1.078

angle	value (degrees)
N1-C2-C3	113.3
N1-C2-C9	108.9
C3-C2-C9	114.8
C2-C3-C4	116.1
C3-C4-S5	115.5
C4-S5-C6	99.1
S5-C6-C7	117.5
C6-C7-N8	106.3
C6-C7-C9	115.8
N8-C7-C9	107.6
C7-C9-N10	107.3
C7-C9-C2	112.2
N10-C9-C2	115.7
C9-N10-C11	121.5

N[C@@H]1CCSC[C@H](N)[C@H]1NC(=O)NC1CC1:

bond	length (Å)
N1-C2	1.464
C2-C3	1.536
C3-C4	1.523
C4-S5	1.808
S5-C6	1.807
C6-C7	1.523
C7-N8	1.459
C7-C9	1.536
C9-N10	1.451
N10-C11	1.370
C11=O12	1.223
C11-N13	1.377
N13-C14	1.427
C14-C15	1.497
C15-C16	1.501
C9-C2	1.555
C16-C14	1.506
N1-H17	1.012
N1-H18	1.015
C2-H19	1.095
C3-H20	1.094
C3-H21	1.093
C4-H22	1.092
C4-H23	1.090
C6-H24	1.089
C6-H25	1.090
C7-H26	1.098
N8-H27	1.016
N8-H28	1.013
C9-H29	1.089
N10-H30	1.007
N13-H31	1.006
C14-H32	1.085
C15-H33	1.078
C15-H34	1.079
C16-H35	1.079
C16-H36	1.079

angle	value (degrees)
N1-C2-C3	111.8
N1-C2-C9	110.3
C3-C2-C9	110.3
C2-C3-C4	117.2
C3-C4-S5	117.1
C4-S5-C6	98.2
S5-C6-C7	114.8
C6-C7-N8	108.4
C6-C7-C9	114.5
N8-C7-C9	112.3
C7-C9-N10	106.3
C7-C9-C2	114.5
N10-C9-C2	114.0
C9-N10-C11	118.9

COC(=O)CO[C@@H](C)Oc1conn1:

bond	length (Å)
C1-O2	1.433
O2-C3	1.336
C3=O4	1.202
C3-C5	1.515
C5-O6	1.405
O6-C7	1.388
C7-C8	1.501
C7-O9	1.450
O9-C10	1.337
C10:C11	1.355
C11:O12	1.338
O12:N13	1.408
N13:N14	1.263
N14:C10	1.373
C1-H15	1.087
C1-H16	1.083
C1-H17	1.087
C5-H18	1.088
C5-H19	1.091
C7-H20	1.089
C8-H21	1.087
C8-H22	1.088
C8-H23	1.087
C11-H24	1.073

angle	value (degrees)
C1-O2-C3	114.5
O2-C3-O4	124.7
O2-C3-C5	109.6
O4-C3-C5	125.7
C3-C5-O6	113.2
C5-O6-C7	115.1
O6-C7-C8	107.8
O6-C7-O9	109.3
C8-C7-O9	108.0
C7-O9-C10	116.3
O9-C10-C11	129.1
O9-C10-N14	123.8
C11-C10-N14	107.0
C10-C11-O12	107.8